# Heats of reaction, calculated (isolated molecules, 298.15 K, ±2 kJ/mol)

reaction: type; heat of reaction (kJ/mol)
c1ncc(C2CC2)o1 + nitric acid (O[N+](=O)[O-]) -> O=[N+]([O-])c1ncoc1C1CC1 + water (O): nitration of the aromatic ring with nitric acid; -112.5
c1ncc(C2CC2)o1 + hydrogen ([H][H]) -> CC(C)c1cnco1: opening of the three-membered ring with hydrogen; -157.3
CC(=O)N1CCN(C(=O)O)CC1 + chlorine (ClCl) -> CC(=O)N1CCN(C(=O)O)C(Cl)C1 + hydrogen chloride (Cl): chlorination of a saturated carbon; -131.1
CC(=O)N1CCN(C(=O)O)CC1 + methylamine (CN) -> CNC(=O)N1CCN(C(C)=O)CC1 + water (O): condensation of the acid with methylamine; -4.0
NCC(N)C(=O)NCO + methane (C) -> CC(N)CN + O=CNCO: exchange of groups with methane; 47.2
NCC(N)C(=O)NCO + methane (C) -> CC(=O)NCO + NCCN: exchange of groups with methane; 34.6
C=C(C)PC + hydrogen bromide (Br) -> CPC(C)CBr: addition of hydrogen bromide to the C=C bond; -66.1
C=C(C)PC + hydrogen ([H][H]) -> CPC(C)C: hydrogenation of the C=C bond; -120.7
FC1CC1C(F)(F)F + hydrogen ([H][H]) -> CC(F)CC(F)(F)F: opening of the three-membered ring with hydrogen; -173.7
FC1CC1C(F)(F)F + chlorine (ClCl) -> FC1CC1(Cl)C(F)(F)F + hydrogen chloride (Cl): chlorination of a saturated carbon; -90.8
N#CCC(=O)CCN + water (O) -> NCCC(=O)CC(N)=O: addition of water to the C≡N bond; -85.4
N#CCC(=O)CCN + hydrogen ([H][H]) -> N#CCC(O)CCN: hydrogenation of the C=O bond; -78.1